## Conformers (calculated, isolated molecules, atoms numbered as in the SMILES, hydrogens last, ±0.1 kcal/mol)

### CS[C@@H]1NC[C@@H](/C=C\c2cnc[nH]2)C[C@H]1S(N)(=O)=O

conformer: shape | relative energy (kcal/mol)
1: C1-S2-C3-N4 -68°; C5-C6-C7-C8 -138°; C7-C8-C9-C10 -28°; C14-C15-S16-N17 -159°; C15-S16-N17-H36 -93°; S2 on C3 equatorial; C7 on C6 equatorial; S16 on C15 equatorial | 0.00
2: C1-S2-C3-N4 -68°; C5-C6-C7-C8 -141°; C7-C8-C9-C10 158°; C14-C15-S16-N17 -160°; C15-S16-N17-H36 139°; S2 on C3 equatorial; C7 on C6 equatorial; S16 on C15 equatorial | 0.40
3: C1-S2-C3-N4 -70°; C5-C6-C7-C8 -94°; C7-C8-C9-C10 -165°; C14-C15-S16-N17 -163°; C15-S16-N17-H36 -59°; S2 on C3 equatorial; C7 on C6 equatorial; S16 on C15 equatorial | 0.80
4: C1-S2-C3-N4 -60°; C5-C6-C7-C8 -96°; C7-C8-C9-C10 26°; C14-C15-S16-N17 87°; C15-S16-N17-H36 96°; S2 on C3 equatorial; C7 on C6 equatorial; S16 on C15 equatorial | 1.39
5: C1-S2-C3-N4 67°; C5-C6-C7-C8 -96°; C7-C8-C9-C10 25°; C14-C15-S16-N17 -159°; C15-S16-N17-H36 -91°; S2 on C3 equatorial; C7 on C6 equatorial; S16 on C15 equatorial | 1.96

### CS[C@@H]1NC[C@H](/C=C/c2cnc[nH]2)C[C@H]1S(N)(=O)=O

1: C1-S2-C3-N4 -165°; C5-C6-C7-C8 119°; C7-C8-C9-C10 -178°; C14-C15-S16-N17 -56°; C15-S16-N17-H36 -117°; S2 on C3 axial; C7 on C6 equatorial; S16 on C15 axial | 0.00
2: C1-S2-C3-N4 -155°; C5-C6-C7-C8 121°; C7-C8-C9-C10 2°; C14-C15-S16-N17 -73°; C15-S16-N17-H36 -110°; S2 on C3 axial; C7 on C6 equatorial; S16 on C15 axial | 0.32
3: C1-S2-C3-N4 -59°; C5-C6-C7-C8 2°; C7-C8-C9-C10 -177°; C14-C15-S16-N17 80°; C15-S16-N17-H36 -111°; S2 on C3 axial; C7 on C6 equatorial; S16 on C15 axial | 0.50
4: C1-S2-C3-N4 -173°; C5-C6-C7-C8 118°; C7-C8-C9-C10 6°; C14-C15-S16-N17 -166°; C15-S16-N17-H36 110°; S2 on C3 axial; C7 on C6 equatorial; S16 on C15 axial | 0.81
5: C1-S2-C3-N4 -59°; C5-C6-C7-C8 120°; C7-C8-C9-C10 13°; C14-C15-S16-N17 79°; C15-S16-N17-H36 126°; S2 on C3 axial; C7 on C6 equatorial; S16 on C15 axial | 1.07

### COc1ccc([C@@H]2NC(=O)[C@@H]2CCl)cc1

1: C1-O2-C3-C4 179°; C5-C6-C7-N8 23°; C9-C11-C12-Cl13 -179° | 0.00
2: C1-O2-C3-C4 0°; C5-C6-C7-N8 22°; C9-C11-C12-Cl13 -179° | 0.00
3: C1-O2-C3-C4 -1°; C5-C6-C7-N8 17°; C9-C11-C12-Cl13 79° | 2.18

### O=C1OC[C@@H](c2ccc(F)cc2)[C@@H]1C(F)(F)F

1: C4-C5-C6-C7 -123°; C5-C13-C14-F15 -63° | 0.00
2: C4-C5-C6-C7 37°; C5-C13-C14-F15 62° | 0.04

### O=C1OC[C@@H](c2ccc(F)cc2)[C@H]1C(F)(F)F

1: C4-C5-C6-C7 37°; C5-C13-C14-F15 -50° | 0.00
2: C4-C5-C6-C7 -143°; C5-C13-C14-F15 53° | 0.83

### COc1ccc(/C(CCC(C)=O)=N/O)cc1

1: C1-O2-C3-C4 179°; C5-C6-C7-C8 -170°; C6-C7-C8-C9 -94°; C7-C8-C9-C10 174°; C8-C9-C10-C11 171° | 0.00
2: C1-O2-C3-C4 179°; C5-C6-C7-C8 165°; C6-C7-C8-C9 105°; C7-C8-C9-C10 -65°; C8-C9-C10-C11 103° | 0.08
3: C1-O2-C3-C4 179°; C5-C6-C7-C8 159°; C6-C7-C8-C9 112°; C7-C8-C9-C10 -88°; C8-C9-C10-C11 161° | 0.18
4: C1-O2-C3-C4 0°; C5-C6-C7-C8 164°; C6-C7-C8-C9 98°; C7-C8-C9-C10 -175°; C8-C9-C10-C11 -171° | 0.19
5: C1-O2-C3-C4 0°; C5-C6-C7-C8 161°; C6-C7-C8-C9 107°; C7-C8-C9-C10 -65°; C8-C9-C10-C11 103° | 0.50